Calculated bond lengths and angles (gas phase, atoms numbered as in the SMILES, hydrogens last)

OB(O)[C@@H]1CCO[C@@H]2[C@@H](CCS[C@H]2C(F)(F)F)C1:

bond: length (Å)
- O1-B2: 1.361
- B2-O3: 1.370
- B2-C4: 1.579
- C4-C5: 1.544
- C5-C6: 1.527
- C6-O7: 1.415
- O7-C8: 1.417
- C8-C9: 1.530
- C9-C10: 1.528
- C10-C11: 1.520
- C11-S12: 1.810
- S12-C13: 1.805
- C13-C14: 1.519
- C14-F15: 1.345
- C14-F16: 1.339
- C14-F17: 1.333
- C9-C18: 1.531
- C18-C4: 1.536
- C13-C8: 1.536

angle: value (degrees)
- O1-B2-O3: 117.3
- O1-B2-C4: 119.5
- O3-B2-C4: 123.1
- B2-C4-C5: 108.1
- B2-C4-C18: 111.4
- C5-C4-C18: 110.8
- C4-C5-C6: 113.6
- C5-C6-O7: 114.2
- C6-O7-C8: 115.0
- O7-C8-C9: 110.1
- O7-C8-C13: 105.7
- C9-C8-C13: 114.1
- C8-C9-C10: 110.6
- C8-C9-C18: 112.4

OB(O)[C@@H]1CCSC[C@@H](C(F)F)[C@@H]1Cl:

bond: length (Å)
- O1-B2: 1.366
- B2-O3: 1.362
- B2-C4: 1.585
- C4-C5: 1.535
- C5-C6: 1.525
- C6-S7: 1.807
- S7-C8: 1.805
- C8-C9: 1.533
- C9-C10: 1.514
- C10-F11: 1.365
- C10-F12: 1.359
- C9-C13: 1.530
- C13-Cl14: 1.816
- C13-C4: 1.526

angle: value (degrees)
- O1-B2-O3: 124.4
- O1-B2-C4: 116.3
- O3-B2-C4: 119.3
- B2-C4-C5: 115.1
- B2-C4-C13: 108.9
- C5-C4-C13: 114.8
- C4-C5-C6: 113.0
- C5-C6-S7: 116.7
- C6-S7-C8: 103.3
- S7-C8-C9: 113.5
- C8-C9-C10: 110.6
- C8-C9-C13: 113.6
- C10-C9-C13: 109.0
- C9-C10-F11: 110.1

OB(O)[C@@H]1CCSCC[C@H]1Sc1ccncc1:

bond: length (Å)
- O1-B2: 1.363
- B2-O3: 1.362
- B2-C4: 1.597
- C4-C5: 1.541
- C5-C6: 1.527
- C6-S7: 1.803
- S7-C8: 1.804
- C8-C9: 1.527
- C9-C10: 1.526
- C10-S11: 1.837
- S11-C12: 1.768
- C12:C13: 1.391
- C13:C14: 1.391
- C14:N15: 1.334
- N15:C16: 1.337
- C16:C17: 1.389
- C10-C4: 1.549
- C17:C12: 1.393

angle: value (degrees)
- O1-B2-O3: 117.4
- O1-B2-C4: 118.7
- O3-B2-C4: 123.9
- B2-C4-C5: 111.9
- B2-C4-C10: 110.5
- C5-C4-C10: 114.7
- C4-C5-C6: 114.6
- C5-C6-S7: 117.2
- C6-S7-C8: 101.5
- S7-C8-C9: 114.0
- C8-C9-C10: 115.1
- C9-C10-S11: 110.0
- C9-C10-C4: 117.3
- S11-C10-C4: 105.8

OB(O)[C@@H]1CCc2cc3sccc3cc21:

bond: length (Å)
- O1-B2: 1.364
- B2-O3: 1.357
- B2-C4: 1.597
- C4-C5: 1.551
- C5-C6: 1.537
- C6-C7: 1.507
- C7:C8: 1.379
- C8:C9: 1.400
- C9:S10: 1.731
- S10:C11: 1.727
- C11:C12: 1.357
- C12:C13: 1.435
- C13:C14: 1.408
- C14:C15: 1.380
- C15-C4: 1.508
- C15:C7: 1.411
- C13:C9: 1.409

angle: value (degrees)
- O1-B2-O3: 115.4
- O1-B2-C4: 121.8
- O3-B2-C4: 122.8
- B2-C4-C5: 112.9
- B2-C4-C15: 112.5
- C5-C4-C15: 102.0
- C4-C5-C6: 104.5
- C5-C6-C7: 102.8
- C6-C7-C8: 128.8
- C6-C7-C15: 109.8
- C8-C7-C15: 121.4
- C7-C8-C9: 117.5
- C8-C9-S10: 126.7
- C8-C9-C13: 122.1

OB(O)[C@@H]1CCc2cnccc21:

bond: length (Å)
- O1-B2: 1.363
- B2-O3: 1.360
- B2-C4: 1.589
- C4-C5: 1.551
- C5-C6: 1.540
- C6-C7: 1.506
- C7:C8: 1.385
- C8:N9: 1.340
- N9:C10: 1.334
- C10:C11: 1.395
- C11:C12: 1.387
- C12-C4: 1.503
- C12:C7: 1.395

angle: value (degrees)
- O1-B2-O3: 118.4
- O1-B2-C4: 123.7
- O3-B2-C4: 117.9
- B2-C4-C5: 112.8
- B2-C4-C12: 112.3
- C5-C4-C12: 102.1
- C4-C5-C6: 104.6
- C5-C6-C7: 102.6
- C6-C7-C8: 130.6
- C6-C7-C12: 110.3
- C8-C7-C12: 119.1
- C7-C8-N9: 122.8
- C8-N9-C10: 117.4
- N9-C10-C11: 124.2

OB(O)[C@@H]1CCc2ncnnc2[C@@H]1CCc1ccccc1:

bond: length (Å)
- O1-B2: 1.361
- B2-O3: 1.366
- B2-C4: 1.582
- C4-C5: 1.530
- C5-C6: 1.525
- C6-C7: 1.501
- C7:N8: 1.325
- N8:C9: 1.336
- C9:N10: 1.326
- N10:N11: 1.333
- N11:C12: 1.330
- C12-C13: 1.505
- C13-C14: 1.540
- C14-C15: 1.529
- C15-C16: 1.503
- C16:C17: 1.396
- C17:C18: 1.390
- C18:C19: 1.391
- C19:C20: 1.390
- C20:C21: 1.392
- C13-C4: 1.540
- C21:C16: 1.394
- C12:C7: 1.408

angle: value (degrees)
- O1-B2-O3: 117.7
- O1-B2-C4: 117.7
- O3-B2-C4: 124.6
- B2-C4-C5: 115.3
- B2-C4-C13: 110.8
- C5-C4-C13: 110.2
- C4-C5-C6: 110.9
- C5-C6-C7: 113.4
- C6-C7-N8: 117.6
- C6-C7-C12: 122.4
- N8-C7-C12: 120.0
- C7-N8-C9: 115.3
- N8-C9-N10: 126.9
- C9-N10-N11: 117.6